## Reaction enthalpies from bond strengths (calculated, isolated molecules, 298.15 K, bond dissociation enthalpies in kJ/mol, ±2 kJ/mol)

N#Cc1nc(Cl)cs1 + Br -> Clc1csc(Br)n1 + C#N: ΔH 41 kJ/mol
  broken: C-C in N#Cc1nc(Cl)cs1 533, Br-H in Br 365
  formed: C-Br in Clc1csc(Br)n1 329, C-H in C#N 528

CC(O)C(O)C(=O)O + O -> O=C(O)O + CC(O)CO: ΔH 7 kJ/mol
  broken: C-C in CC(O)C(O)C(=O)O 379, O-H in O 496
  formed: C-O in O=C(O)O 465, C-H in CC(O)CO 403

NCCNC(=O)CCO + S -> O=C(CCO)NCS + CN: ΔH 31 kJ/mol
  broken: C-C in NCCNC(=O)CCO 328, S-H in S 380
  formed: C-S in O=C(CCO)NCS 289, C-H in CN 388